Electron affinities of radicals (computed, gas phase, 298.15 K, ±0.5 kcal/mol)

radical: anion; electron affinity (kcal/mol)
CS(=O)(=O)[C]1CC(CN)CO1: CS(=O)(=O)[C-]1CC(CN)CO1; 35.6
CS(=O)(=O)C1CC(C[NH])CO1: CS(=O)(=O)C1CC(C[NH-])CO1; 36.7
CS(=O)(=O)[C]1CC(F)CO1: CS(=O)(=O)[C-]1CC(F)CO1; 41.0
CS(=O)(=O)[C]1CC(Cl)CO1: CS(=O)(=O)[C-]1CC(Cl)CO1; 43.3
[CH2]S(=O)(=O)C1CC(CN)CO1: [CH2-]S(=O)(=O)C1CC(CN)CO1; 53.4
[CH2]S(=O)(=O)C1CC(F)CO1: [CH2-]S(=O)(=O)C1CC(F)CO1; 57.1
[CH2]S(=O)(=O)C1CC(Cl)CO1: [CH2-]S(=O)(=O)C1CC(Cl)CO1; 58.3